Computed heats of reaction (isolated molecules, 298.15 K, ±0.03 eV)

reaction	ΔH (eV)
CC(=O)c1nc(Cc2ccccc2)cs1 + chlorine, ClCl → CC(=O)c1nc(Cc2ccc(Cl)cc2)cs1 + hydrogen chloride, Cl	-1.242
NC(CO)C(=O)NCCO → C=CNC(=O)C(N)CO + water, O	0.244
NS(=O)(=O)c1ccncc1NC(O)C=NO + chlorine, ClCl → NS(=O)(=O)c1cc(Cl)ncc1NC(O)C=NO + hydrogen chloride, Cl	-1.166
COC1CC(C(C)C)C(=O)O1 + chlorine, ClCl → COC1(Cl)CC(C(C)C)C(=O)O1 + hydrogen chloride, Cl	-1.379
C=CC(OC(=O)Cc1ccc(Cl)cc1)C(N)=O + nitric acid, O[N+](=O)[O-] → C=CC(OC(=O)Cc1ccc(Cl)cc1[N+](=O)[O-])C(N)=O + water, O	-1.177
N#Cc1ccccc1S + water, O → NC(=O)c1ccccc1S	-0.732
CN(C)c1ccncc1Br + nitric acid, O[N+](=O)[O-] → CN(C)c1ccnc([N+](=O)[O-])c1Br + water, O	-1.052
O=CN1CC(Cl)CC1=O + chlorine, ClCl → O=CN1C(=O)CC(Cl)C1Cl + hydrogen chloride, Cl	-1.281